## Computed bonds broken and formed (isolated molecules, 298.15 K, bond dissociation enthalpies in kcal/mol, ±0.5 kcal/mol)

CC(=O)N(C)CC1CC1 + F → CF + CC(=O)NCC1CC1; broken C-N in CC(=O)N(C)CC1CC1 88.7, F-H in F 136.3; formed C-F in CF 110.3, N-H in CC(=O)NCC1CC1 107.4; ΔH 225.0 - 217.7 = 7.3 kcal/mol